Calculated conformers of O=C(/C=C/[C@@H]1CO1)CF (gas phase, atoms numbered as in the SMILES, hydrogens last, ±0.4 kJ/mol)

conformer	shape	ΔE (kJ/mol)
1	O1-C2-C3-C4 -2°; C3-C4-C5-C6 -149°; O1-C2-C8-F9 -173°	0.0
2	O1-C2-C3-C4 -2°; C3-C4-C5-C6 66°; O1-C2-C8-F9 178°	1.1
3	O1-C2-C3-C4 168°; C3-C4-C5-C6 -150°; O1-C2-C8-F9 147°	4.5
4	O1-C2-C3-C4 1°; C3-C4-C5-C6 69°; O1-C2-C8-F9 1°	6.4